# Computed conformers of C#CCOc1cccc(CO)c1 (gas phase, atoms numbered as in the SMILES, hydrogens last, machine-learned potential, ±0.004 eV)

conformer	shape	relative energy (eV)
1	C2-C3-O4-C5 -73°; C3-O4-C5-C6 -178°; C8-C9-C10-O11 -142°; C9-C10-O11-H21 55°	0.000
2	C2-C3-O4-C5 -71°; C3-O4-C5-C6 -1°; C8-C9-C10-O11 51°; C9-C10-O11-H21 54°	0.013
3	C2-C3-O4-C5 -72°; C3-O4-C5-C6 0°; C8-C9-C10-O11 -46°; C9-C10-O11-H21 -55°	0.013
4	C2-C3-O4-C5 178°; C3-O4-C5-C6 -179°; C8-C9-C10-O11 -134°; C9-C10-O11-H21 58°	0.024
5	C2-C3-O4-C5 179°; C3-O4-C5-C6 -179°; C8-C9-C10-O11 158°; C9-C10-O11-H21 175°	0.063